One bond to hydrogen stretched or pressed: calculated positions (nm) and forces (kJ/mol/nm, ±9); atoms in the order of the SMILES, hydrogens last

molecule                                     bond    relaxed length (nm)  length (nm)  force on H, away from its neighbour (kJ/mol/nm)  energy above the relaxed shape (kJ/mol)
C=CO[C@H](/C=C/N(C)C)c1ccc([N+](=O)[O-])cc1  C8–H25  0.1096               0.1008       3442                                             13.9

C=CO[C@H](/C=C/N(C)C)c1ccc([N+](=O)[O-])cc1

C1: at (0.3070, -0.1988, 0.0130); force (-8, 7, -2)
C2: at (0.2450, -0.1777, 0.1292); force (6, 2, -20)
O3: at (0.1391, -0.0968, 0.1546); force (-4, 4, -5)
C4: at (0.0901, -0.0188, 0.0454); force (-2, 5, -5)
C5: at (0.0011, 0.0869, 0.1014); force (-22, -2, 19)
C6: at (0.0301, 0.2172, 0.0866); force (-40, -4, 13)
N7: at (-0.0490, 0.3243, 0.1221); force (-19, -65, -59)
C8: at (0.0215, 0.4441, 0.1638); force (-1093, 321, -3020)
C9: at (-0.1682, 0.2952, 0.1983); force (-1, -28, -20)
C10: at (0.0145, -0.1047, -0.0539); force (-16, -31, -14)
C11: at (0.0073, -0.0654, -0.1874); force (12, 7, 7)
C12: at (-0.0662, -0.1389, -0.2793); force (6, 12, -12)
C13: at (-0.1325, -0.2522, -0.2349); force (2, 6, 19)
N14: at (-0.2105, -0.3308, -0.3311); force (-2, -20, 11)
O15: at (-0.2131, -0.2921, -0.4471); force (1, 14, -24)
O16: at (-0.2682, -0.4303, -0.2897); force (-4, -2, 5)
C17: at (-0.1275, -0.2939, -0.1028); force (15, 13, -1)
C18: at (-0.0532, -0.2192, -0.0124); force (-4, 0, -12)
H19: at (0.2766, -0.1541, -0.0803); force (2, -3, 8)
H20: at (0.3914, -0.2659, 0.0119); force (1, -2, 1)
H21: at (0.2767, -0.2267, 0.2201); force (2, -8, 14)
H22: at (0.1750, 0.0280, -0.0054); force (2, 4, -1)
H23: at (-0.0893, 0.0532, 0.1503); force (17, 3, -9)
H24: at (0.1230, 0.2458, 0.0387); force (18, 10, -8)
H25: at (0.0562, 0.4372, 0.2582); force (1179, -271, 3223)
H26: at (0.1057, 0.4616, 0.0972); force (-24, 15, -72)
H27: at (-0.0457, 0.5295, 0.1577); force (-12, 11, -79)
H28: at (-0.2307, 0.2249, 0.1433); force (10, 12, 17)
H29: at (-0.2243, 0.3872, 0.2127); force (-5, 11, 1)
H30: at (-0.1451, 0.2519, 0.2964); force (-9, -3, 5)
H31: at (0.0595, 0.0238, -0.2198); force (-9, -7, 0)
H32: at (-0.0725, -0.1103, -0.3831); force (-3, -7, 14)
H33: at (-0.1805, -0.3830, -0.0729); force (3, 3, -2)
H34: at (-0.0465, -0.2503, 0.0908); force (1, -4, 7)